## Bond strengths of COCBC[N+](=O)[O-], calculated (gas phase, 298.15 K, from a machine-learned potential, ±0.02 eV)

bond,radicals formed,bond dissociation enthalpy (eV)
C-N,[CH2]BCOC + O=[N+][O-],2.381
C-O,methoxy radical (C[O]) + [CH2]BC[N+](=O)[O-],3.275
C-H,CO[CH]BC[N+](=O)[O-] + hydrogen atom ([H]),3.370
C-O,methyl radical ([CH3]) + [O]CBC[N+](=O)[O-],3.556
C-H,COCB[CH][N+](=O)[O-] + hydrogen atom ([H]),4.108
C-H,[CH2]OCBC[N+](=O)[O-] + hydrogen atom ([H]),4.195
C-B,[CH2]OC + [BH]C[N+](=O)[O-],4.368
C-B,[BH]COC + [CH2][N+](=O)[O-],4.610
B-H,COC[B]C[N+](=O)[O-] + hydrogen atom ([H]),4.613